A distorted molecule: calculated positions (Å), displacements from the relaxed shape (Å), forces (kcal/mol/Å, ±0.2) and work on the way back, half of force times distance (kcal/mol); atoms in the order of the SMILES, hydrogens last

# CC(C)(C)N[C@H]([SiH3])C(=O)O

25
positions, displacements, forces, work
C -1.858 -1.243 -1.008 0.000 0.000 0.000 11.5 -26.4 -21.2 0.0
C -1.004 -0.569 0.056 0.000 0.000 0.000 1.7 -46.3 -47.4 0.0
C -0.504 -1.606 1.053 0.000 0.000 0.000 -4.6 6.1 3.1 0.0
C -2.004 0.348 0.539 -0.173 -0.151 -0.233 98.0 91.3 145.5 32.3
N 0.151 0.023 -0.660 0.000 0.000 0.000 -5.8 3.9 5.6 0.0
C 1.163 0.702 0.155 0.000 0.000 0.000 0.8 0.9 1.3 0.0
Si 1.695 2.350 -0.610 0.000 0.000 0.000 -0.1 0.0 0.6 0.0
C 2.398 -0.170 0.334 0.000 0.000 0.000 -0.3 0.7 -0.1 0.0
O 3.266 0.082 1.127 0.000 0.000 0.000 -0.5 -0.3 -0.5 0.0
O 2.450 -1.209 -0.503 0.000 0.000 0.000 0.1 -0.6 -0.2 0.0
H -2.199 -0.517 -1.748 0.000 0.000 0.000 1.0 -0.3 0.5 0.0
H -2.738 -1.701 -0.558 0.000 0.000 0.000 0.8 -0.2 0.1 0.0
H -1.288 -2.016 -1.523 0.000 0.000 0.000 -1.4 -3.3 -4.3 0.0
H 0.132 -1.161 1.818 0.000 0.000 0.000 -0.5 0.9 0.3 0.0
H 0.063 -2.388 0.550 0.000 0.000 0.000 -0.5 1.1 -1.3 0.0
H -1.353 -2.066 1.555 0.000 0.000 0.000 -0.2 -0.4 0.4 0.0
H -2.702 0.046 1.248 0.000 0.000 0.000 -37.7 -23.6 9.2 0.0
H -1.259 1.002 1.550 0.000 0.000 0.000 -41.5 -30.4 -50.3 0.0
H -2.184 1.250 0.065 0.000 0.000 0.000 -19.8 26.6 -40.0 0.0
H -0.211 0.633 -1.382 0.000 0.000 0.000 0.0 0.2 -1.3 0.0
H 0.811 0.943 1.161 0.000 0.000 0.000 -1.2 0.4 0.1 0.0
H 2.681 3.029 0.240 0.000 0.000 0.000 0.0 0.0 0.0 0.0
H 0.473 3.168 -0.752 0.000 0.000 0.000 -0.1 -0.1 -0.1 0.0
H 2.247 2.086 -1.953 0.000 0.000 0.000 0.0 0.0 -0.1 0.0
H 1.600 -1.167 -0.989 0.000 0.000 0.000 0.3 -0.3 0.0 0.0

Sum of the work: 32.3 kcal/mol. Energy above the relaxed shape: 42.4 kcal/mol